Distorted molecules, calculated positions (Å) and forces (eV/Å, ±0.009). Atoms in the order of the SMILES, hydrogens last

**CC(C)(C)C/N=C/C(F)(F)F**

Energy above the relaxed shape: 4.33 eV

Positions:
C1 -0.47 0.84 1.24
C2 -1.03 -0.61 0.51
C3 -1.26 -1.60 1.60
C4 -1.99 -0.29 -0.31
C5 0.38 -0.91 -0.15
N6 0.85 0.11 -1.00
C7 1.94 0.53 -1.05
C8 2.47 1.70 -1.88
F9 1.58 2.02 -2.89
F10 2.76 2.67 -1.21
F11 3.63 1.04 -2.55
H12 0.35 0.63 2.02
H13 -0.35 1.79 0.80
H14 -1.47 0.98 1.92
H15 -2.22 -1.44 2.23
H16 -0.41 -1.75 2.28
H17 -1.47 -2.53 1.09
H18 -2.32 -1.02 -1.02
H19 -1.80 0.44 -1.24
H20 -2.96 0.14 0.19
H21 -0.03 -1.78 -0.80
H22 1.18 -1.15 0.63
H23 2.74 0.19 -0.28

Forces:
C1 -3.74 -2.74 4.58
C2 10.97 2.91 6.56
C3 -1.72 -0.25 0.84
C4 -8.64 4.23 -7.84
C5 -1.60 -2.54 -0.33
N6 -7.31 -1.69 -1.51
C7 7.63 2.04 2.20
C8 -1.75 -6.83 -4.70
F9 1.62 -0.07 1.27
F10 1.89 4.06 2.04
F11 -2.02 2.30 1.23
H12 -1.08 0.21 -1.35
H13 0.30 0.62 -1.45
H14 2.28 0.27 -0.96
H15 1.55 0.21 -0.96
H16 -0.24 0.24 -0.27
H17 0.05 -0.81 -0.07
H18 -0.53 -1.58 0.32
H19 0.40 -0.53 2.53
H20 1.68 -0.80 -0.72
H21 1.99 0.70 0.54
H22 -1.13 -0.33 -0.80
H23 -0.61 0.39 -1.15

**C#C[C@@H]1CC[C@H](C(=O)O)CC1**

Energy above the relaxed shape: 2.09 eV

Positions:
C1 1.06 -2.20 -2.23
C2 0.75 -2.01 -1.08
C3 0.37 -1.76 0.31
C4 -1.08 -1.27 0.40
C5 -0.94 0.02 -0.24
C6 -0.29 1.12 0.46
C7 -0.47 2.49 -0.15
O8 0.34 3.07 -0.82
O9 -1.68 3.01 0.14
C10 1.15 0.65 0.35
C11 1.31 -0.74 0.96
H12 1.33 -2.37 -3.24
H13 0.45 -2.71 0.85
H14 -1.74 -1.98 -0.09
H15 -1.36 -1.23 1.46
H16 -2.28 0.46 -0.10
H17 -1.02 0.08 -1.28
H18 -0.58 1.20 1.51
H19 -1.71 3.87 -0.30
H20 1.44 0.63 -0.70
H21 1.82 1.36 0.85
H22 2.35 -1.08 0.86
H23 1.09 -0.70 2.03

Forces:
C1 -0.01 0.00 0.04
C2 0.01 -0.08 0.01
C3 0.42 -1.36 0.57
C4 1.88 -1.89 0.46
C5 -9.70 3.52 0.78
C6 2.47 0.11 0.46
C7 -0.35 -0.06 -0.34
O8 0.03 -0.06 0.07
O9 0.13 -0.05 0.06
C10 1.08 0.79 0.57
C11 -0.06 0.03 0.01
H12 0.01 0.00 -0.02
H13 0.22 -0.08 -0.01
H14 -0.02 0.30 -0.18
H15 0.00 0.32 -0.15
H16 2.89 -0.98 -0.54
H17 1.01 -0.28 -1.69
H18 -0.18 -0.24 -0.16
H19 0.00 0.01 0.00
H20 -0.04 0.04 0.02
H21 0.24 -0.05 0.03
H22 -0.02 0.01 -0.01
H23 0.00 0.00 0.01

**CC(=O)[C@H](CF)N=O**

Energy above the relaxed shape: 1.83 eV

Positions:
C1 0.39 -1.04 1.78
C2 0.76 -0.77 0.27
O3 1.75 -1.04 -0.45
C4 -0.44 0.27 -0.43
C5 -0.03 0.68 -1.77
F6 -1.04 1.38 -2.30
N7 -0.54 1.36 0.56
O8 -1.54 1.34 1.15
H9 -0.50 -1.30 2.03
H10 0.80 -0.18 2.25
H11 1.21 -1.82 1.89
H12 -1.39 -0.27 -0.36
H13 0.85 1.28 -1.77
H14 0.34 -0.01 -2.44

Forces:
C1 9.58 -0.50 -3.96
C2 -1.05 1.89 -2.76
O3 -2.90 0.27 3.20
C4 1.68 -3.02 1.68
C5 0.61 1.77 1.20
F6 -1.33 0.94 -1.13
N7 3.20 0.49 -2.28
O8 -3.26 0.10 2.27
H9 -5.68 -1.49 1.16
H10 -0.16 0.85 0.72
H11 -1.40 0.35 0.91
H12 0.19 0.02 -0.36
H13 0.58 1.22 0.77
H14 -0.06 -2.89 -1.43